Conformers, calculated (gas phase, atoms numbered as in the SMILES, hydrogens last, ±0.1 kcal/mol):

**COC(=O)C1=C[C@H](c2cccs2)C1**

conformer,shape,relative energy (kcal/mol)
1,C1-O2-C3-O4 -1°; O2-C3-C5-C6 1°; C6-C7-C8-C9 145°,0.00
2,C1-O2-C3-O4 0°; O2-C3-C5-C6 1°; C6-C7-C8-C9 -17°,0.23
3,C1-O2-C3-O4 0°; O2-C3-C5-C6 -179°; C6-C7-C8-C9 -15°,0.37

**COC(=O)[C@H]1C=C(C#N)C1**

conformer,shape,relative energy (kcal/mol)
1,C1-O2-C3-O4 1°; O2-C3-C5-C6 80°,0.00
2,C1-O2-C3-O4 0°; O2-C3-C5-C6 -170°,0.42
3,C1-O2-C3-O4 -1°; O2-C3-C5-C6 -77°,0.84
4,C1-O2-C3-O4 179°; O2-C3-C5-C6 -176°,7.89

17
COC(=O)[C@H]1C=C(C#N)C1 conformer 1, 0.00 kcal/mol
C -2.401 1.899 -0.888
O -1.484 0.812 -1.073
C -0.990 0.303 0.065
O -1.285 0.698 1.162
C -0.002 -0.793 -0.238
C 1.383 -0.298 -0.618
C 1.966 -0.879 0.443
C 3.314 -0.957 0.889
N 4.404 -1.043 1.271
C 0.677 -1.456 0.995
H -3.255 1.574 -0.300
H -1.908 2.722 -0.378
H -2.708 2.192 -1.885
H -0.435 -1.486 -0.958
H 1.745 0.296 -1.443
H 0.353 -1.042 1.946
H 0.625 -2.542 1.010

17
COC(=O)[C@H]1C=C(C#N)C1 conformer 2, 0.42 kcal/mol
C -2.582 -1.409 1.133
O -1.407 -0.590 1.195
C -0.446 -0.932 0.325
O -0.537 -1.846 -0.454
C 0.741 -0.021 0.452
C 1.795 -0.158 -0.620
C 1.638 1.103 -1.053
C 2.268 1.873 -2.068
N 2.762 2.530 -2.885
C 0.531 1.442 -0.074
H -3.011 -1.377 0.135
H -2.334 -2.438 1.380
H -3.267 -0.992 1.861
H 1.112 -0.052 1.477
H 2.426 -0.978 -0.923
H -0.443 1.619 -0.526
H 0.754 2.227 0.645

17
COC(=O)[C@H]1C=C(C#N)C1 conformer 3, 0.84 kcal/mol
C 2.397 -0.787 -1.377
O 1.292 -0.520 -0.503
C 1.034 0.781 -0.317
O 1.679 1.669 -0.812
C -0.189 1.010 0.532
C -1.502 0.812 -0.208
C -1.920 -0.159 0.619
C -3.108 -0.937 0.684
N -4.065 -1.585 0.766
C -0.677 -0.129 1.485
H 2.485 -1.867 -1.408
H 2.196 -0.387 -2.367
H 3.304 -0.336 -0.986
H -0.089 1.986 1.001
H -1.925 1.292 -1.077
H -0.076 -1.033 1.458
H -0.837 0.191 2.512

17
COC(=O)[C@H]1C=C(C#N)C1 conformer 4, 7.89 kcal/mol
C 0.421 1.544 -2.053
O -0.791 1.769 -1.335
C -0.945 1.250 -0.100
O -1.956 1.465 0.508
C 0.171 0.393 0.450
C -0.121 -0.215 1.799
C -0.053 -1.475 1.344
C -0.196 -2.748 1.960
N -0.300 -3.799 2.436
C 0.218 -1.084 -0.093
H 0.632 0.482 -2.160
H 0.262 1.977 -3.034
H 1.261 2.044 -1.572
H 1.132 0.902 0.379
H -0.327 0.223 2.762
H 1.176 -1.399 -0.500
H -0.583 -1.328 -0.790

**COC(=O)[C@H]1C=C(NC(C)=O)C1**

conformer,shape,relative energy (kcal/mol)
1,C1-O2-C3-O4 1°; O2-C3-C5-C6 84°; C6-C7-N8-C9 0°; C7-N8-C9-C10 179°,0.00
2,C1-O2-C3-O4 2°; O2-C3-C5-C6 87°; C6-C7-N8-C9 1°; C7-N8-C9-C10 -180°,0.00
3,C1-O2-C3-O4 1°; O2-C3-C5-C6 87°; C6-C7-N8-C9 2°; C7-N8-C9-C10 0°,0.78

**COC(=O)[C@H]1C=C(Oc2ccccc2)C1**

conformer,shape,relative energy (kcal/mol)
1,C1-O2-C3-O4 -1°; O2-C3-C5-C6 154°; C6-C7-O8-C9 9°; C7-O8-C9-C10 -130°,0.00
2,C1-O2-C3-O4 1°; O2-C3-C5-C6 89°; C6-C7-O8-C9 -3°; C7-O8-C9-C10 -68°,0.00
3,C1-O2-C3-O4 -1°; O2-C3-C5-C6 162°; C6-C7-O8-C9 8°; C7-O8-C9-C10 -133°,0.01
4,C1-O2-C3-O4 -1°; O2-C3-C5-C6 152°; C6-C7-O8-C9 -1°; C7-O8-C9-C10 -73°,0.50
5,C1-O2-C3-O4 -1°; O2-C3-C5-C6 -62°; C6-C7-O8-C9 -2°; C7-O8-C9-C10 110°,0.68

**COC(=O)[C@H]1C=C(P(C)C)C1**

conformer,shape,relative energy (kcal/mol)
1,C1-O2-C3-O4 1°; O2-C3-C5-C6 87°; C6-C7-P8-C9 21°,0.00
2,C1-O2-C3-O4 0°; O2-C3-C5-C6 75°; C6-C7-P8-C9 120°,0.05
3,C1-O2-C3-O4 1°; O2-C3-C5-C6 84°; C6-C7-P8-C9 -119°,0.41
4,C1-O2-C3-O4 -2°; O2-C3-C5-C6 -71°; C6-C7-P8-C9 -19°,1.13

**COC(=O)[C@H]1C=C(c2ccc(Cl)cc2)C1**

conformer,shape,relative energy (kcal/mol)
1,C1-O2-C3-O4 1°; O2-C3-C5-C6 82°; C6-C7-C8-C9 -1°,0.00
2,C1-O2-C3-O4 0°; O2-C3-C5-C6 144°; C6-C7-C8-C9 3°,0.62
3,C1-O2-C3-O4 2°; O2-C3-C5-C6 -27°; C6-C7-C8-C9 178°,0.74